# Geometry (computed, gas phase, Å, at the energy minimum)

## C=C(C)C/C(=N/O)c1ccc(C)cc1, C12H15NO

Rotational constants (GHz): 0.960, 0.487, 0.386

29
C12H15NO
H -3.4169 1.6805 -1.0298
H 2.0196 -4.1773 0.4435
H -1.6672 1.3475 2.7085
C 1.2177 0.2423 0.8391
H -3.8482 0.2555 -0.0674
C -0.0956 1.6076 -0.7735
C -2.3262 0.9916 1.9282
C -3.0188 0.8429 -0.4545
C -2.1366 1.3336 0.6533
C -1.0095 2.2460 0.2421
H -2.4517 0.2228 -1.1516
C 1.8574 -0.9336 1.2122
H -3.1440 0.3476 2.2205
N -0.0305 2.2208 -1.8982
C 0.6101 0.3574 -0.4110
H 0.1617 -0.6789 -2.2358
H 2.3326 -0.9976 2.1824
H 3.5688 -3.3637 0.2717
C 1.2560 -1.9234 -0.8799
C 1.8866 -2.0345 0.3602
H 2.7427 -3.3527 1.8269
C 0.6340 -0.7461 -1.2677
C 2.5909 -3.3025 0.7505
O 0.8467 1.6060 -2.8068
H 1.2539 -2.7717 -1.5525
H 1.1999 1.0764 1.5269
H 0.8111 2.2130 -3.5491
H -1.4083 3.1543 -0.2120
H -0.4361 2.5361 1.1239

## C=C(C)C/C(=N\O)c1cccs1, C9H11NOS

Rotational constants (GHz): 1.223, 0.617, 0.456

23
C9H11NOS
C -0.9257 -0.6752 1.3792
N 0.7367 2.1482 0.4545
H -1.9086 0.9386 2.3837
H 1.4539 0.5038 -4.5645
S 1.1856 1.5391 -2.3772
H -2.9980 -0.1341 1.4843
H -1.9786 1.0391 0.6376
C 0.9047 0.4225 -1.0941
O 0.5180 2.5084 1.7896
C 1.2724 0.2752 -3.5279
H -0.3608 -2.7052 1.2649
C 0.7126 0.8754 0.2799
H 1.1909 -0.9624 1.2364
H 1.1070 -1.8780 -3.5151
H 0.6996 0.3393 2.3220
C 0.8791 -0.8690 -1.5589
H -2.1764 -2.3710 1.3621
H 0.6946 -1.7207 -0.9234
C -2.0207 0.3430 1.4768
H 0.6010 3.4638 1.7516
C 1.0919 -0.9534 -2.9598
C -1.1666 -1.9862 1.3299
C 0.4871 -0.1411 1.3681

## C=C(C)C/C(=N/O)c1ccncc1, C10H12N2O

Rotational constants (GHz): 1.016, 0.674, 0.504

25
C10H12N2O
C 1.2064 0.0184 -0.4226
H -2.1144 -3.1601 -1.1738
C -0.7474 -2.4222 1.6678
H -1.7325 2.7171 1.5235
H -0.5250 -1.4490 -1.9878
C -1.4528 -2.6594 -0.4789
H 2.6597 -1.1136 -2.7652
C 1.2230 1.2923 0.3818
C -0.1168 1.9837 0.3857
H 0.7765 -0.9742 2.0750
H 0.0614 3.0295 -1.4761
C -0.6508 2.3875 -0.9550
C 0.2714 -1.0602 -0.0233
H -0.8361 -2.7331 2.7008
H 1.9825 1.9395 -0.0589
N -1.5541 -3.0346 0.7989
C 0.1621 -1.4341 1.3141
H 1.5223 1.0733 1.4081
N 2.0157 -0.0188 -1.4154
H -0.8085 1.5127 -1.5890
H -1.5955 2.9173 -0.8589
C -0.5651 -1.6957 -0.9384
C -0.7757 2.2136 1.5220
H -0.3733 1.9041 2.4771
O 1.9671 -1.2339 -2.1118

## C=C(C)C/C(CC)=N/O, C7H13NO

Rotational constants (GHz): 2.421, 1.079, 0.959

22
C7H13NO
H 1.1383 0.3179 2.6988
C -0.5585 -0.2048 1.5058
O 1.5038 1.7518 -2.0195
H -1.4273 -1.9739 2.2556
C -1.5698 -1.0505 1.7111
H -1.8123 1.2465 0.5657
H -0.5029 0.5393 -2.5990
C -0.4744 0.0431 -1.6296
C -0.7472 1.0788 0.7360
H -2.5647 -0.8349 1.3453
C -0.0449 1.0408 -0.5938
C 0.8292 -0.4679 2.0075
H 1.4770 -0.8409 -1.9356
N 0.9108 1.8778 -0.7451
H 0.1340 -1.8536 -2.4733
H 1.5474 -0.4620 1.1860
H 0.8903 -1.4257 2.5195
C 0.4652 -1.1622 -1.7000
H 0.4791 -1.6986 -0.7525
H 2.1603 2.4509 -1.9997
H -0.3504 1.9207 1.3048
H -1.4831 -0.2925 -1.3880

## C=C(C)C/C(N)=N/O, C5H10N2O

Rotational constants (GHz): 4.128, 1.175, 1.081

18
C5H10N2O
H -0.1774 -1.1036 1.5572
C -0.8303 1.5137 0.9175
H 1.9305 -0.1964 -1.8427
H -2.5950 -0.7990 -0.9898
H 0.2270 -0.1440 -1.8909
H -1.4988 2.3295 0.6521
C -2.3184 0.1387 -0.5268
N 2.0429 -0.8166 0.6309
C -1.2379 0.2347 0.2515
H -0.8364 1.3947 2.0021
H -2.9587 0.9921 -0.7035
H 0.1886 1.7875 0.6384
O 3.2131 -0.5969 -0.1509
C -0.3360 -0.9486 0.4905
H 3.9039 -0.6500 0.5108
H -0.7865 -1.8494 0.0715
C 1.0130 -0.7447 -0.1324
N 1.0565 -0.5418 -1.4854

## C=C(C)C/C=N/O, C5H9NO

Rotational constants (GHz): 5.971, 1.298, 1.182

16
C5H9NO
C 0.1046 -1.8282 -1.3937
O 1.0690 1.7612 2.6857
N -0.0058 1.3031 1.9060
H -0.0123 -2.7402 -0.8244
H -0.9682 -1.5075 0.9279
H 0.3573 0.4702 -2.6217
C 0.2517 0.1555 1.4201
H 0.4898 -1.9142 -2.4005
H 0.7521 2.6125 2.9941
C -0.2219 -0.6423 -0.8781
H 1.2043 -0.3289 1.6243
H -1.6640 0.0739 0.5440
H 0.5346 1.3532 -1.0970
H -1.0606 1.1081 -1.7759
C -0.0841 0.6394 -1.6424
C -0.7463 -0.5158 0.5316